Heats of reaction, computed (gas phase, 298.15 K, machine-learned potential, ±0.03 eV)

| reaction | type | reaction enthalpy (eV) |
| --- | --- | --- |
| CC(=O)NCNCC#N + chlorine, ClCl ⇌ N#CCNCNC(=O)CCl + hydrogen chloride, Cl | chlorination of a saturated carbon | -1.101 |
| CC(=O)NCNCC#N + water, O ⇌ acetic acid, CC(=O)O + N#CCNCN | hydrolysis of the C(=O)-N bond | 0.288 |
| CC(=O)NCNCC#N + chlorine, ClCl ⇌ CC(=O)NC(Cl)NCC#N + hydrogen chloride, Cl | chlorination of a saturated carbon | -1.269 |
| CC(=O)NCNCC#N + water, O ⇌ CC(=O)NCNCC(N)=O | addition of water to the C≡N bond | -0.830 |
| CC(C)(C)C1CCCC(C(C)(C)C)N1 + chlorine, ClCl ⇌ CC(C)(C)C1CCCC(Cl)(C(C)(C)C)N1 + hydrogen chloride, Cl | chlorination of a saturated carbon | -1.603 |
| CC(C)(C)C1CCCC(C(C)(C)C)N1 + methane, C ⇌ isobutane, CC(C)C + CC1CCCC(C(C)(C)C)N1 | exchange of groups with methane | 0.124 |
| CC(C)(C)C1CCCC(C(C)(C)C)N1 + chlorine, ClCl ⇌ CC(C)(C)C1CCC(Cl)C(C(C)(C)C)N1 + hydrogen chloride, Cl | chlorination of a saturated carbon | -1.234 |
| O=C=Cc1ccncc1 + chlorine, ClCl ⇌ O=C=Cc1ccnc(Cl)c1 + hydrogen chloride, Cl | chlorination of the aromatic ring | -1.338 |
| O=C=Cc1ccncc1 + nitric acid, O[N+](=O)[O-] ⇌ O=C=Cc1ccncc1[N+](=O)[O-] + water, O | nitration of the aromatic ring with nitric acid | -1.214 |
| O=C=Cc1ccncc1 + methane, C ⇌ ketene, C=C=O + Cc1ccncc1 | exchange of groups with methane | 0.163 |
| O=C=Cc1ccncc1 + nitric acid, O[N+](=O)[O-] ⇌ O=C=Cc1ccnc([N+](=O)[O-])c1 + water, O | nitration of the aromatic ring with nitric acid | -1.246 |
| C=CC(OCC=CC1CO1)Oc1ccccc1 + water, O ⇌ C=CC(OCC(O)CC1CO1)Oc1ccccc1 | addition of water to the C=C bond | -0.503 |
| C=CC(OCC=CC1CO1)Oc1ccccc1 + bromine, BrBr ⇌ BrCC(Br)C(OCC=CC1CO1)Oc1ccccc1 | addition of bromine to the C=C bond | -1.318 |
| C=CC(OCC=CC1CO1)Oc1ccccc1 + hydrogen, [H][H] ⇌ C=CC(OCCCC1CO1)Oc1ccccc1 | hydrogenation of the C=C bond | -1.271 |
| C=CC(OCC=CC1CO1)Oc1ccccc1 + water, O ⇌ C=CC(OCC=CC(O)CO)Oc1ccccc1 | opening of the epoxide with water | -0.935 |
| CC(=O)Oc1cc2ccccc2[nH]1 + water, O ⇌ acetic acid, CC(=O)O + Oc1cc2ccccc2[nH]1 | hydrolysis of the C(=O)-O bond | -0.060 |
| CC(=O)Oc1cc2ccccc2[nH]1 + chlorine, ClCl ⇌ O=C(CCl)Oc1cc2ccccc2[nH]1 + hydrogen chloride, Cl | chlorination of a saturated carbon | -0.960 |
| CC(=O)Oc1cc2ccccc2[nH]1 + chlorine, ClCl ⇌ CC(=O)Oc1cc2cc(Cl)ccc2[nH]1 + hydrogen chloride, Cl | chlorination of the aromatic ring | -1.280 |
| CC(=O)Oc1cc2ccccc2[nH]1 + methane, C ⇌ ethane, CC + O=COc1cc2ccccc2[nH]1 | exchange of groups with methane | 0.460 |
| C[Si](C)(C)C[Si](C)(CC=O)c1cccc(O)c1 + chlorine, ClCl ⇌ C[Si](C)(C)C[Si](C)(c1cccc(O)c1)C(Cl)C=O + hydrogen chloride, Cl | chlorination of a saturated carbon | -1.138 |
| C[Si](C)(C)C[Si](C)(CC=O)c1cccc(O)c1 + hydroxylamine, NO ⇌ C[Si](C)(C)C[Si](C)(CC=NO)c1cccc(O)c1 + water, O | oxime formation | -0.541 |
| C[Si](C)(C)C[Si](C)(CC=O)c1cccc(O)c1 + water, O ⇌ C[Si](C)(C)C[Si](C)(CC(O)O)c1cccc(O)c1 | hydration of the carbonyl group | -0.228 |
| C[Si](C)(C)C[Si](C)(CC=O)c1cccc(O)c1 + chlorine, ClCl ⇌ C[Si](C)(C)C[Si](C)(CC=O)c1cc(O)ccc1Cl + hydrogen chloride, Cl | chlorination of the aromatic ring | -1.311 |
| O=C(CC(=O)OO)NCc1ccccc1 + hydrogen, [H][H] ⇌ O=C(O)CC(=O)NCc1ccccc1 + water, O | reduction of the hydroperoxide with hydrogen | -3.423 |
| O=C(CC(=O)OO)NCc1ccccc1 + chlorine, ClCl ⇌ O=C(CC(=O)OO)NCc1cccc(Cl)c1 + hydrogen chloride, Cl | chlorination of the aromatic ring | -1.270 |
| O=C(CC(=O)OO)NCc1ccccc1 + chlorine, ClCl ⇌ O=C(CC(=O)OO)NCc1ccc(Cl)cc1 + hydrogen chloride, Cl | chlorination of the aromatic ring | -1.273 |
| O=C(CC(=O)OO)NCc1ccccc1 + nitric acid, O[N+](=O)[O-] ⇌ O=C(CC(=O)OO)NCc1ccc([N+](=O)[O-])cc1 + water, O | nitration of the aromatic ring with nitric acid | -1.316 |
| COc1cnc(C(=O)O)cn1 + methanol, CO ⇌ COC(=O)c1cnc(OC)cn1 + water, O | esterification with methanol | -0.123 |
| COc1cnc(C(=O)O)cn1 + methylamine, CN ⇌ CNC(=O)c1cnc(OC)cn1 + water, O | condensation of the acid with methylamine | -0.431 |
| COc1cnc(C(=O)O)cn1 + nitric acid, O[N+](=O)[O-] ⇌ COc1cnc(C(=O)O)c([N+](=O)[O-])n1 + water, O | nitration of the aromatic ring with nitric acid | -0.869 |
| COc1cnc(C(=O)O)cn1 + nitric acid, O[N+](=O)[O-] ⇌ COc1ncc(C(=O)O)nc1[N+](=O)[O-] + water, O | nitration of the aromatic ring with nitric acid | -0.908 |